## Computed proton affinities (gas phase, 298.15 K, ±2 kJ/mol)

### CCNC(=O)NCc1ccccc1

ion formed: atom; proton affinity (kJ/mol)
CCNC(=[OH+])NCc1ccccc1: O; 937

### NNc1cccc(N)c1

NNc1cccc([NH3+])c1: N; 906
N[NH2+]c1cccc(N)c1: N; 906
Nc1cccc(N[NH3+])c1: N; 889

### C#CC1COCO1

C#CC1COC[OH+]1: O; 789
C#CC1C[OH+]CO1: O; 784

### CS(=O)(=O)CNC(=O)NCC(F)(F)F

CS(=O)(=O)CNC(=[OH+])NCC(F)(F)F: O; 879

### CC(=O)OCS(=O)(=O)NCF

CC(=[OH+])OCS(=O)(=O)NCF: O; 816
CC(=O)OCS(=O)(=[OH+])NCF: O; 810
CC(=O)[OH+]CS(=O)(=O)NCF: O; 739

### c1ccc(CC2SSCC2OCc2ccc3cccnc3c2)cc1

c1ccc(CC2SSCC2OCc2ccc3ccc[nH+]c3c2)cc1: N; 970
c1ccc(CC2[SH+]SCC2OCc2ccc3cccnc3c2)cc1: S; 877
c1ccc(CC2S[SH+]CC2OCc2ccc3cccnc3c2)cc1: S; 873
c1ccc(CC2SSCC2[OH+]Cc2ccc3cccnc3c2)cc1: O; 861

### COc1cccc(CCCN)c1

COc1cccc(CCC[NH3+])c1: N; 962
C[OH+]c1cccc(CCCN)c1: O; 808

### C1CC2NCCC2CN1

C1CC2[NH2+]CCC2CN1: N; 984
C1CC2C[NH2+]CCC2N1: N; 971

### C=Cc1cc(Br)cc(CN)c1

C=Cc1cc(Br)cc(C[NH3+])c1: N; 913

### CC(=O)Nc1cccc(OCC#N)c1

CC(=[OH+])Nc1cccc(OCC#N)c1: O; 883
CC(=O)Nc1cccc([OH+]CC#N)c1: O; 751